**Electron affinities of radicals (computed, gas phase, 298.15 K, ±0.5 kcal/mol)**

radical	anion	electron affinity (kcal/mol)
[O]C1CC2SCNC2O1	[O-]C1CC2SCNC2O1	63.3
[O]C1CCC(C(F)F)N1	[O-]C1CCC(C(F)F)N1	57.4
OC1CCC(C(F)F)[N]1	OC1CCC(C(F)F)[N-]1	42.1
[O]C1CCC(S)CC1O	[O-]C1CCC(S)CC1O	61.7
OC1CCC([S])CC1O	OC1CCC([S-])CC1O	54.6
[O]C1CC(S)CCC1O	[O-]C1CC(S)CCC1O	62.0
[O]C1CCCC(Cl)C1(F)C(F)(F)F	[O-]C1CCCC(Cl)C1(F)C(F)(F)F	68.3